Calculated proton affinities (isolated molecules, 298.15 K, ±0.4 kcal/mol)

CC#CCOCF

ion formed: atom, proton affinity (kcal/mol)
- CC#CC[OH+]CF: O, 184.0

CC#CCOC[SiH3]

- CC#CC[OH+]C[SiH3]: O, 196.1

CC(=O)COCC#N

- CC(=[OH+])COCC#N: O, 195.5
- CC(=O)COCC#[NH+]: N, 193.6

CC(=O)COCC(C)=O

- CC(=O)COCC(C)=[OH+]: O, 216.0
- CC(=O)C[OH+]CC(C)=O: O, 202.0